## Calculated tautomers (isolated molecules, 298.15 K, machine-learned potential, ±1.7 kJ/mol)

tautomer A: tautomer B; ΔH (A to B) (kJ/mol); ΔG (A to B) (kJ/mol)
O=P(O)(O)OC(O)=CCl: O=C(CCl)OP(=O)(O)O; -85.3; -85.8
C=CC=C(O)N(C)CC=C: C=CCC(=O)N(C)CC=C; -77.0; -77.9
O=Cc1ncnc(=O)[nH]1: O=Cc1ncnc(O)n1; 7.6; 7.5
O=Cc1nc[nH]c(=O)n1: O=Cc1ncnc(O)n1; -5.3; -4.3
O=Cc1nc(=O)nc[nH]1: O=Cc1ncnc(O)n1; -20.1; -18.7